Distorted molecules, calculated positions (bohr) and forces (hartree/bohr, ±0.00018). Atoms in the order of the SMILES, hydrogens last

O=C(O)/C=C/C=N\C(F)(F)F

Energy above the relaxed shape: 0.0209 hartree

atom x y z Fx Fy Fz
O1 -3.493 2.668 3.011 -0.1110 0.0347 -0.0513
C2 -1.642 2.063 3.917 0.1163 -0.0415 0.0286
O3 -0.962 2.522 6.306 0.0064 -0.0004 0.0122
C4 0.473 0.683 2.574 -0.0161 -0.0001 -0.0169
C5 0.154 -0.064 0.120 0.0397 0.0113 0.0705
C6 2.206 -1.321 -1.057 0.0197 -0.0225 -0.0305
N7 2.388 -2.161 -3.338 -0.0144 0.0108 -0.0051
C8 0.216 -1.714 -4.956 0.0506 -0.0530 -0.0181
F9 0.753 -2.710 -7.280 -0.0030 0.0032 0.0166
F10 -1.776 -2.870 -4.107 -0.0288 -0.0172 0.0102
F11 -0.310 0.594 -5.324 -0.0103 0.0597 -0.0038
H12 -2.338 3.415 7.074 -0.0047 0.0037 0.0046
H13 2.195 0.373 3.625 0.0008 -0.0026 -0.0016
H14 -1.486 0.356 -0.779 -0.0465 0.0099 -0.0263
H15 3.888 -1.754 0.006 0.0012 0.0041 0.0109

C=C(C)c1cccc(/C=C\Cl)c1

Energy above the relaxed shape: 0.0304 hartree

atom x y z Fx Fy Fz
C1 2.213 3.466 4.592 0.0008 0.0001 0.0003
C2 0.426 2.409 3.148 -0.0010 0.0000 0.0006
C3 -2.302 2.479 3.937 -0.0004 0.0001 -0.0003
C4 1.051 1.097 0.755 -0.0002 -0.0003 -0.0008
C5 3.237 1.695 -0.609 0.0004 0.0002 -0.0002
C6 3.827 0.409 -2.814 -0.0002 -0.0001 0.0001
C7 2.235 -1.475 -3.712 -0.0007 -0.0008 -0.0002
C8 0.000 -2.062 -2.432 0.0039 0.0017 0.0001
C9 -1.602 -4.052 -3.499 -0.0134 0.0112 0.0118
C10 -4.064 -4.544 -3.221 -0.0199 0.0242 0.0227
Cl11 -6.615 -2.507 -1.066 0.0459 -0.0362 -0.0382
C12 -0.559 -0.763 -0.199 -0.0011 -0.0009 0.0006
H13 1.720 4.437 6.321 0.0000 -0.0002 -0.0004
H14 4.197 3.356 4.117 -0.0002 0.0001 0.0001
H15 -3.503 3.160 2.406 0.0002 -0.0003 0.0001
H16 -2.979 0.601 4.451 0.0000 0.0001 -0.0002
H17 -2.547 3.706 5.567 0.0002 0.0000 0.0001
H18 4.462 3.193 0.047 -0.0003 -0.0004 -0.0002
H19 5.524 0.881 -3.846 0.0002 0.0001 -0.0002
H20 2.702 -2.479 -5.432 0.0002 0.0002 0.0001
H21 -0.651 -5.325 -4.793 -0.0021 -0.0021 -0.0011
H22 -4.944 -6.102 -4.193 -0.0115 0.0039 0.0061
H23 -2.249 -1.243 0.831 -0.0008 -0.0004 -0.0007

CO[C@H](O)[C@@H](O)C[C@@H]1CO1

Energy above the relaxed shape: 0.1935 hartree

atom x y z Fx Fy Fz
C1 -1.925 4.649 4.431 0.2818 0.1061 0.0464
O2 -0.732 3.618 2.308 0.0194 0.0139 -0.0423
C3 -0.808 1.038 1.939 0.0065 -0.0114 0.1057
O4 0.771 -0.129 4.252 -0.1548 -0.0034 0.0034
C5 0.707 0.268 -0.329 -0.1427 -0.0023 -0.0796
O6 3.144 0.859 -0.494 0.0319 0.0730 0.0198
C7 0.165 -2.441 -1.134 0.0269 -0.0394 0.0722
C8 1.365 -3.137 -3.582 -0.0233 0.0535 0.0198
C9 -0.539 -3.251 -5.615 0.0371 0.0850 -0.0831
O10 0.444 -5.211 -4.615 0.0058 -0.1811 0.0315
H11 -1.657 7.026 4.346 -0.0134 -0.0739 0.0002
H12 -0.465 3.870 6.302 -0.0559 0.0265 -0.0487
H13 -3.502 4.053 4.471 -0.2200 -0.0715 0.0193
H14 -2.945 0.469 2.398 0.0505 -0.0066 -0.0230
H15 2.322 0.079 3.749 0.1209 0.0151 -0.0379
H16 -0.575 1.249 -1.908 0.0300 -0.0001 0.0194
H17 3.063 2.799 -0.284 0.0151 -0.0508 -0.0056
H18 1.188 -3.475 0.422 -0.0047 -0.0032 -0.0125
H19 -1.841 -3.290 -0.841 0.0307 0.0285 -0.0147
H20 3.304 -3.001 -3.961 0.0234 0.0196 0.0012
H21 -2.363 -2.818 -5.228 -0.0556 0.0151 0.0109
H22 0.161 -2.927 -7.523 -0.0097 0.0074 -0.0025